# Bond lengths and angles (calculated, isolated molecules, atoms numbered as in the SMILES, hydrogens last)

## C=C[C@@H](OC/C=C\N)C(=C)C

| bond | length (Å) |
| --- | --- |
| C1=C2 | 1.331 |
| C2-C3 | 1.504 |
| C3-O4 | 1.418 |
| O4-C5 | 1.432 |
| C5-C6 | 1.501 |
| C6=C7 | 1.342 |
| C7-N8 | 1.383 |
| C3-C9 | 1.508 |
| C9=C10 | 1.333 |
| C9-C11 | 1.499 |
| C1-H12 | 1.083 |
| C1-H13 | 1.081 |
| C2-H14 | 1.085 |
| C3-H15 | 1.098 |
| C5-H16 | 1.091 |
| C5-H17 | 1.092 |
| C6-H18 | 1.080 |
| C7-H19 | 1.082 |
| N8-H20 | 1.004 |
| N8-H21 | 1.009 |
| C10-H22 | 1.081 |
| C10-H23 | 1.079 |
| C11-H24 | 1.092 |
| C11-H25 | 1.091 |
| C11-H26 | 1.088 |

| angle | value (degrees) |
| --- | --- |
| C1-C2-C3 | 123.9 |
| C2-C3-O4 | 110.2 |
| C2-C3-C9 | 110.9 |
| O4-C3-C9 | 109.2 |
| C3-O4-C5 | 113.4 |
| O4-C5-C6 | 113.7 |
| C5-C6-C7 | 123.4 |
| C6-C7-N8 | 125.3 |
| C3-C9-C10 | 122.1 |
| C3-C9-C11 | 115.0 |
| C10-C9-C11 | 122.9 |

## C=C[C@@H](OC/C=C/N)C(F)(F)F

| bond | length (Å) |
| --- | --- |
| C1=C2 | 1.331 |
| C2-C3 | 1.499 |
| C3-O4 | 1.406 |
| O4-C5 | 1.433 |
| C5-C6 | 1.489 |
| C6=C7 | 1.338 |
| C7-N8 | 1.387 |
| C3-C9 | 1.519 |
| C9-F10 | 1.334 |
| C9-F11 | 1.332 |
| C9-F12 | 1.339 |
| C1-H13 | 1.083 |
| C1-H14 | 1.080 |
| C2-H15 | 1.083 |
| C3-H16 | 1.095 |
| C5-H17 | 1.094 |
| C5-H18 | 1.088 |
| C6-H19 | 1.084 |
| C7-H20 | 1.084 |
| N8-H21 | 1.006 |
| N8-H22 | 1.005 |

| angle | value (degrees) |
| --- | --- |
| C1-C2-C3 | 122.8 |
| C2-C3-O4 | 112.0 |
| C2-C3-C9 | 111.5 |
| O4-C3-C9 | 105.7 |
| C3-O4-C5 | 113.3 |
| O4-C5-C6 | 112.9 |
| C5-C6-C7 | 122.0 |
| C6-C7-N8 | 126.1 |
| C3-C9-F10 | 112.2 |
| C3-C9-F11 | 111.5 |
| C3-C9-F12 | 110.2 |
| F10-C9-F11 | 107.8 |
| F10-C9-F12 | 107.5 |
| F11-C9-F12 | 107.4 |

## C=C[C@@H](OC/C=C\N)C(F)(F)F

| bond | length (Å) |
| --- | --- |
| C1=C2 | 1.329 |
| C2-C3 | 1.505 |
| C3-O4 | 1.401 |
| O4-C5 | 1.442 |
| C5-C6 | 1.496 |
| C6=C7 | 1.343 |
| C7-N8 | 1.380 |
| C3-C9 | 1.521 |
| C9-F10 | 1.330 |
| C9-F11 | 1.337 |
| C9-F12 | 1.339 |
| C1-H13 | 1.081 |
| C1-H14 | 1.080 |
| C2-H15 | 1.082 |
| C3-H16 | 1.096 |
| C5-H17 | 1.090 |
| C5-H18 | 1.091 |
| C6-H19 | 1.079 |
| C7-H20 | 1.082 |
| N8-H21 | 1.008 |
| N8-H22 | 1.003 |

| angle | value (degrees) |
| --- | --- |
| C1-C2-C3 | 123.2 |
| C2-C3-O4 | 113.7 |
| C2-C3-C9 | 110.7 |
| O4-C3-C9 | 106.3 |
| C3-O4-C5 | 113.1 |
| O4-C5-C6 | 113.5 |
| C5-C6-C7 | 121.9 |
| C6-C7-N8 | 124.7 |
| C3-C9-F10 | 112.6 |
| C3-C9-F11 | 111.3 |
| C3-C9-F12 | 110.2 |
| F10-C9-F11 | 107.5 |
| F10-C9-F12 | 107.8 |
| F11-C9-F12 | 107.3 |

## C=C[C@@H](OC/C=C/N)c1ccc(C#N)cc1

| bond | length (Å) |
| --- | --- |
| C1=C2 | 1.332 |
| C2-C3 | 1.504 |
| C3-O4 | 1.414 |
| O4-C5 | 1.431 |
| C5-C6 | 1.491 |
| C6=C7 | 1.338 |
| C7-N8 | 1.388 |
| C3-C9 | 1.511 |
| C9:C10 | 1.396 |
| C10:C11 | 1.384 |
| C11:C12 | 1.397 |
| C12-C13 | 1.434 |
| C13#N14 | 1.158 |
| C12:C15 | 1.394 |
| C15:C16 | 1.389 |
| C16:C9 | 1.392 |
| C1-H17 | 1.083 |
| C1-H18 | 1.080 |
| C2-H19 | 1.085 |
| C3-H20 | 1.096 |
| C5-H21 | 1.094 |
| C5-H22 | 1.088 |
| C6-H23 | 1.085 |
| C7-H24 | 1.084 |
| N8-H25 | 1.006 |
| N8-H26 | 1.005 |
| C10-H27 | 1.082 |
| C11-H28 | 1.080 |
| C15-H29 | 1.080 |
| C16-H30 | 1.078 |

| angle | value (degrees) |
| --- | --- |
| C1-C2-C3 | 123.6 |
| C2-C3-O4 | 111.2 |
| C2-C3-C9 | 110.4 |
| O4-C3-C9 | 108.1 |
| C3-O4-C5 | 113.7 |
| O4-C5-C6 | 113.2 |
| C5-C6-C7 | 121.9 |
| C6-C7-N8 | 126.2 |
| C3-C9-C10 | 118.9 |
| C3-C9-C16 | 121.6 |
| C10-C9-C16 | 119.4 |
| C9-C10-C11 | 120.8 |
| C10-C11-C12 | 119.5 |
| C11-C12-C13 | 119.9 |

## C=C[C@@H](OC/C=C\N)c1ccc(C#N)cc1

| bond | length (Å) |
| --- | --- |
| C1=C2 | 1.331 |
| C2-C3 | 1.503 |
| C3-O4 | 1.418 |
| O4-C5 | 1.435 |
| C5-C6 | 1.499 |
| C6=C7 | 1.342 |
| C7-N8 | 1.382 |
| C3-C9 | 1.510 |
| C9:C10 | 1.393 |
| C10:C11 | 1.389 |
| C11:C12 | 1.394 |
| C12-C13 | 1.434 |
| C13#N14 | 1.158 |
| C12:C15 | 1.397 |
| C15:C16 | 1.385 |
| C16:C9 | 1.395 |
| C1-H17 | 1.083 |
| C1-H18 | 1.080 |
| C2-H19 | 1.085 |
| C3-H20 | 1.096 |
| C5-H21 | 1.091 |
| C5-H22 | 1.091 |
| C6-H23 | 1.080 |
| C7-H24 | 1.082 |
| N8-H25 | 1.008 |
| N8-H26 | 1.003 |
| C10-H27 | 1.079 |
| C11-H28 | 1.080 |
| C15-H29 | 1.080 |
| C16-H30 | 1.082 |

| angle | value (degrees) |
| --- | --- |
| C1-C2-C3 | 123.3 |
| C2-C3-O4 | 111.1 |
| C2-C3-C9 | 110.6 |
| O4-C3-C9 | 107.9 |
| C3-O4-C5 | 113.6 |
| O4-C5-C6 | 113.7 |
| C5-C6-C7 | 123.0 |
| C6-C7-N8 | 125.1 |
| C3-C9-C10 | 121.5 |
| C3-C9-C16 | 119.0 |
| C10-C9-C16 | 119.4 |
| C9-C10-C11 | 120.3 |
| C10-C11-C12 | 119.9 |
| C11-C12-C13 | 120.0 |

## C=C[C@@H](OC/C=C/N)c1ccc(C)cc1

| bond | length (Å) |
| --- | --- |
| C1=C2 | 1.331 |
| C2-C3 | 1.500 |
| C3-O4 | 1.413 |
| O4-C5 | 1.428 |
| C5-C6 | 1.492 |
| C6=C7 | 1.338 |
| C7-N8 | 1.391 |
| C3-C9 | 1.516 |
| C9:C10 | 1.389 |
| C10:C11 | 1.394 |
| C11:C12 | 1.391 |
| C12-C13 | 1.503 |
| C12:C14 | 1.398 |
| C14:C15 | 1.387 |
| C15:C9 | 1.395 |
| C1-H16 | 1.080 |
| C1-H17 | 1.079 |
| C2-H18 | 1.084 |
| C3-H19 | 1.097 |
| C5-H20 | 1.089 |
| C5-H21 | 1.095 |
| C6-H22 | 1.085 |
| C7-H23 | 1.084 |
| N8-H24 | 1.007 |
| N8-H25 | 1.005 |
| C10-H26 | 1.083 |
| C11-H27 | 1.083 |
| C13-H28 | 1.091 |
| C13-H29 | 1.088 |
| C13-H30 | 1.089 |
| C14-H31 | 1.083 |
| C15-H32 | 1.082 |

| angle | value (degrees) |
| --- | --- |
| C1-C2-C3 | 124.9 |
| C2-C3-O4 | 108.4 |
| C2-C3-C9 | 110.5 |
| O4-C3-C9 | 112.0 |
| C3-O4-C5 | 113.8 |
| O4-C5-C6 | 113.5 |
| C5-C6-C7 | 121.9 |
| C6-C7-N8 | 126.1 |
| C3-C9-C10 | 121.1 |
| C3-C9-C15 | 120.1 |
| C10-C9-C15 | 118.8 |
| C9-C10-C11 | 120.6 |
| C10-C11-C12 | 120.9 |
| C11-C12-C13 | 121.2 |